**Isomers, computed (isolated molecules, 298.15 K)**

C7H14O3 (±0.8 kJ/mol):

isomer	enthalpy above the lowest of these (kJ/mol)
C=C(C)[C@@H](O)[C@@H](O)CCO	0
C=C(C)[C@@H](O)[C@H](O)CCO	7

C12H22N2O (±1 kJ/mol):

isomer	enthalpy above the lowest of these (kJ/mol)
C1COCC[C@@]23CCNC[C@@H]2NC[C@H]3C1	0
C1COCC[C@@]23CCNC[C@@H]2NC[C@@H]3C1	2
C1COCC[C@@]23CCNC[C@H]2NC[C@H]3C1	19
C1COCC[C@@]23CCNC[C@H]2NC[C@@H]3C1	34

C12H13N3 (±3 kJ/mol):

isomer	enthalpy above the lowest of these (kJ/mol)
CC(C)(C)c1nc2ccc(C#N)cc2[nH]1	0
NCc1cc(N)nc(-c2ccccc2)c1	19
CC(C)(C)c1ccc2nc(C#N)[nH]c2c1	40
NCc1ncc(Cc2ccccc2)cn1	72
NCc1cnc(Cc2ccccc2)cn1	85
CN(C)c1cnc(-c2ccccc2)cn1	96
CN(C)c1cnc(-c2ccccc2)nc1	100
C=CCc1cc(-c2ccc(N)cc2)n[nH]1	129

C5H9NS (±1.4 kJ/mol):

isomer	enthalpy above the lowest of these (kJ/mol)
C[C@@H](S)CCC#N	0
C[C@@H](C#N)CCS	4
N#CCCCCS	9
CC(C)CN=C=S	10
CS[C@@H](C)CC#N	12
C1C[C@@H]2SC[C@@H]2N1	63
C1C[C@@H]2NSC[C@H]12	99
CSCC=C=CN	164
CSC=C=CCN	167
NCCC=C=CS	168
S[C@@H]1N[C@H]1C1CC1	181
C=C[C@@H]1C[N@@]1SC	211

C7H11NO2 (±0.8 kJ/mol):

isomer	enthalpy above the lowest of these (kJ/mol)
O=N[C@@H](C[C@@H]1CO1)C1CC1	0
O=N[C@@H](C[C@H]1CO1)C1CC1	0

C12H13Cl (±1 kJ/mol):

isomer	enthalpy above the lowest of these (kJ/mol)
Clc1ccc(/C=C/C2CCC2)cc1	0
Clc1ccc(/C=C\C2CCC2)cc1	7

C13H15NO2 (±1.1 kJ/mol):

isomer	enthalpy above the lowest of these (kJ/mol)
C=C[C@@H]1CC[C@H](c2ccc([N+](=O)[O-])cc2)C1	0
C=C[C@@H]1CC[C@@H](c2ccc([N+](=O)[O-])cc2)C1	0

C6H8O2 (±1.5 kJ/mol):

isomer	enthalpy above the lowest of these (kJ/mol)
C=C/C=C(/C=O)CO	0
C=COC/C=C/C=O	47
C#CC[C@@H]1O[C@H]1CO	164